Bond dissociation enthalpies, computed (isolated molecules, 298.15 K, some bonds left out, ±0.02 eV):

C=CC(F)SC=CC(C)(C)C

bond: radicals formed | bond dissociation enthalpy (eV)
C-S: C=C[CH]F + CC(C)(C)C=C[S] | 2.261
C-C: C=CC(F)SC=C[C](C)C + [CH3] | 3.096
C-H: C=C[C](F)SC=CC(C)(C)C + [H] | 3.605
C-S: C=CC(F)[S] + [CH]=CC(C)(C)C | 3.731
C-F: C=C[CH]SC=CC(C)(C)C + [F] | 4.108
C-C: [CH]=C + CC(C)(C)C=CS[CH]F | 4.248
C-C: [CH]=CSC(F)C=C + C[C](C)C | 4.280
C-H: [CH2]C(C)(C)C=CSC(F)C=C + [H] | 4.453
C-H: C=CC(F)S[C]=CC(C)(C)C + [H] | 4.497
C-H: C=CC(F)SC=[C]C(C)(C)C + [H] | 4.699
C-H: C=[C]C(F)SC=CC(C)(C)C + [H] | 4.795
C-H: [CH]=CC(F)SC=CC(C)(C)C + [H] | 4.880

COCC1C=C(Br)C1

C-C: [CH2]OC + BrC1=C[CH]C1 | 3.418
C-Br: COCC1C=[C]C1 + [Br] | 3.634
C-O: [CH3] + [O]CC1C=C(Br)C1 | 3.653
C-O: C[O] + [CH2]C1C=C(Br)C1 | 3.708
C-H: COC[C]1C=C(Br)C1 + [H] | 3.960
C-H: COCC1[CH]C(Br)=C1 + [H] | 4.016
C-H: CO[CH]C1C=C(Br)C1 + [H] | 4.107
C-H: [CH2]OCC1C=C(Br)C1 + [H] | 4.181
C-H: COCC1[C]=C(Br)C1 + [H] | 4.950

CC(O[N+](=O)[O-])c1ccc(N)cc1

N-O: CC([O])c1ccc(N)cc1 + O=[N+][O-] | 1.879
C-O: C[CH]c1ccc(N)cc1 + [O][N+](=O)[O-] | 3.141
N-H: CC(O[N+](=O)[O-])c1ccc([NH])cc1 + [H] | 3.972
C-H: [CH2]C(O[N+](=O)[O-])c1ccc(N)cc1 + [H] | 4.492
C-N: CC(O[N+](=O)[O-])c1cc[c]cc1 + [NH2] | 4.548
C-H: CC(O[N+](=O)[O-])c1[c]cc(N)cc1 + [H] | 4.890
C-H: CC(O[N+](=O)[O-])c1c[c]c(N)cc1 + [H] | 4.918